Conformers, calculated (isolated molecules, atoms numbered as in the SMILES, hydrogens last, from a machine-learned potential, ±0.1 kcal/mol)

N#C[C@H](O)C(=O)OCS:

| conformer | shape | energy above the lowest (kcal/mol) |
| --- | --- | --- |
| 1 | C2-C3-O4-H11 -106°; C2-C3-C5-O6 115°; C3-C5-O7-C8 180°; C5-O7-C8-S9 78°; O7-C8-S9-H14 -81°; hydrogen bond O4-H···O6 2.09 Å | 0.00 |
| 2 | C2-C3-O4-H11 -100°; C2-C3-C5-O6 110°; C3-C5-O7-C8 176°; C5-O7-C8-S9 -76°; O7-C8-S9-H14 81°; hydrogen bond O4-H···O6 2.11 Å | 0.31 |
| 3 | C2-C3-O4-H11 -102°; C2-C3-C5-O6 112°; C3-C5-O7-C8 173°; C5-O7-C8-S9 -76°; O7-C8-S9-H14 -75°; hydrogen bond O4-H···O6 2.10 Å | 0.73 |
| 4 | C2-C3-O4-H11 -102°; C2-C3-C5-O6 112°; C3-C5-O7-C8 176°; C5-O7-C8-S9 175°; O7-C8-S9-H14 74°; hydrogen bond O4-H···O6 2.10 Å | 1.94 |
| 5 | C2-C3-O4-H11 -100°; C2-C3-C5-O6 110°; C3-C5-O7-C8 177°; C5-O7-C8-S9 -177°; O7-C8-S9-H14 -77°; hydrogen bond O4-H···O6 2.11 Å | 2.29 |

14
N#C[C@H](O)C(=O)OCS conformer 1, 0.00 kcal/mol
N 0.8919 -0.1375 3.3087
C 0.1877 -0.4205 2.4375
C -0.7058 -0.7803 1.3155
O -0.9638 -2.1471 1.2734
C -0.0600 -0.3239 0.0081
O 0.2947 -1.1109 -0.8306
O 0.0480 0.9939 -0.0598
C 0.6591 1.4967 -1.2649
S -0.4398 1.5041 -2.6795
H -1.6395 -0.2305 1.4440
H -0.4484 -2.5006 0.5363
H 1.5537 0.9203 -1.4752
H 0.9069 2.5265 -1.0380
H -0.2847 0.2096 -2.9755

14
N#C[C@H](O)C(=O)OCS conformer 2, 0.31 kcal/mol
N 0.7575 1.9729 -2.4251
C 0.4355 1.8586 -1.3213
C 0.0278 1.7071 0.0925
O 0.8810 2.3847 0.9588
C 0.0064 0.2177 0.4311
O 0.8218 -0.2756 1.1662
O -0.9850 -0.4169 -0.1757
C -1.0099 -1.8458 0.0248
S 0.2210 -2.7277 -0.9300
H -0.9832 2.1026 0.1920
H 1.4783 1.7223 1.3300
H -1.9839 -2.1550 -0.3343
H -0.9026 -2.0563 1.0832
H 1.2351 -2.4888 -0.0923

14
N#C[C@H](O)C(=O)OCS conformer 3, 0.73 kcal/mol
N 1.9878 -2.2801 0.6726
C 1.3376 -1.7914 -0.1482
C 0.4992 -1.1597 -1.1908
O 1.2047 -0.9385 -2.3692
C -0.0376 0.1597 -0.6393
O 0.3149 1.2209 -1.0779
O -0.9021 -0.0347 0.3506
C -1.3318 1.1581 1.0335
S -0.0965 1.8008 2.1611
H -0.3430 -1.8248 -1.3857
H 1.4258 0.0022 -2.3840
H -1.5381 1.9384 0.3076
H -2.2333 0.8684 1.5574
H -0.2876 0.8807 3.1123

14
N#C[C@H](O)C(=O)OCS conformer 4, 1.94 kcal/mol
N 1.9104 2.0282 1.5494
C 1.1644 1.1499 1.6371
C 0.2122 0.0218 1.7354
O 0.6477 -0.9548 2.6255
C 0.0341 -0.5785 0.3409
O 0.4413 -1.6769 0.0679
O -0.5941 0.2511 -0.4800
C -0.7098 -0.2261 -1.8412
S -1.6837 0.9144 -2.8007
H -0.7456 0.4236 2.0679
H 1.0026 -1.6754 2.0879
H -1.2241 -1.1833 -1.8414
H 0.2879 -0.3533 -2.2487
H -0.7431 1.8594 -2.9001

NS(=O)(=O)c1nnnc2c1CC2:

| conformer | shape | energy above the lowest (kcal/mol) |
| --- | --- | --- |
| 1 | H13-N1-S2-O3 -178°; N1-S2-C5-N6 4° | 0.00 |
| 2 | H13-N1-S2-O3 -146°; N1-S2-C5-N6 -51° | 1.33 |
| 3 | H13-N1-S2-O3 -4°; N1-S2-C5-N6 180° | 4.02 |

18
NS(=O)(=O)c1nnnc2c1CC2 conformer 1, 0.00 kcal/mol
N 1.5585 2.0434 2.2186
S 1.5581 1.3859 0.7428
O 2.6442 0.4688 0.6728
O 1.3972 2.4381 -0.2018
C 0.0821 0.3965 0.6222
N -0.7784 0.4130 1.6541
N -1.9017 -0.2874 1.6438
N -2.2569 -1.0588 0.6061
C -1.4074 -1.0695 -0.4022
C -0.2171 -0.3702 -0.4726
C 0.1132 -0.8939 -1.8514
C -1.2474 -1.6960 -1.7696
H 0.7928 2.6861 2.3656
H 1.6422 1.3606 2.9581
H 0.1514 -0.1306 -2.6242
H 1.0091 -1.5072 -1.8986
H -1.9986 -1.4011 -2.4977
H -1.1413 -2.7778 -1.7660

18
NS(=O)(=O)c1nnnc2c1CC2 conformer 2, 1.33 kcal/mol
N -1.6737 -2.6979 0.1626
S -1.6744 -1.2745 -0.6100
O -0.9546 -1.4432 -1.8299
O -2.9783 -0.7082 -0.5655
C -0.6410 -0.2579 0.4126
N -0.9213 -0.2268 1.7317
N -0.2404 0.5181 2.5708
N 0.7821 1.3097 2.1714
C 1.0423 1.2746 0.8859
C 0.3759 0.5138 -0.0661
C 1.2380 1.0184 -1.1998
C 1.9959 1.8870 -0.1167
H -2.5071 -2.8862 0.6964
H -1.3210 -3.4571 -0.3968
H 1.8379 0.2514 -1.6819
H 0.7023 1.5873 -1.9549
H 3.0417 1.6293 0.0299
H 1.8955 2.9624 -0.2397

18
NS(=O)(=O)c1nnnc2c1CC2 conformer 3, 4.02 kcal/mol
N 1.4042 -1.8981 0.7632
S -0.1820 -2.0644 1.1506
O -0.7081 -3.1506 0.3982
O -0.3035 -1.9755 2.5648
C -0.8552 -0.5682 0.4659
N -2.1877 -0.4333 0.6393
N -2.8471 0.6104 0.1961
N -2.2406 1.6238 -0.4647
C -0.9471 1.4832 -0.6262
C -0.1728 0.4141 -0.1904
C 1.1034 1.0064 -0.7468
C 0.2206 2.2204 -1.2419
H 1.7046 -2.6303 0.1358
H 1.9769 -1.8309 1.5923
H 1.5651 0.4220 -1.5383
H 1.8501 1.2566 0.0022
H 0.4522 3.1762 -0.7789
H 0.1672 2.3381 -2.3212